Distorted molecules: calculated positions (Å), displacements from the relaxed shape (Å), forces (kcal/mol/Å, ±0.2) and work on the way back, half of force times distance (kcal/mol); atoms in the order of the SMILES, hydrogens last

OB(O)[C@@H](O)[C@@H](O)COC(F)(F)F:

atom x y z dx dy dz Fx Fy Fz work
O1 1.534 -2.014 -0.739 0.000 0.000 0.000 -0.4 -1.3 0.1 0.0
B2 1.368 -0.681 -0.932 0.000 0.000 0.000 0.9 2.4 -2.2 0.0
O3 1.257 -0.159 -2.178 0.000 0.000 0.000 0.6 -1.9 1.6 0.0
C4 1.394 0.265 0.344 0.000 0.000 0.000 0.2 0.6 -0.1 0.0
O5 1.304 1.615 -0.109 0.000 0.000 0.000 0.3 -0.8 0.5 0.0
C6 0.306 -0.027 1.368 0.000 0.000 0.000 1.3 0.0 0.8 0.0
O7 0.416 0.861 2.480 0.000 0.000 0.000 -1.6 -0.1 -1.3 0.0
C8 -1.086 0.234 0.834 0.000 0.000 0.000 1.1 4.4 5.5 0.0
O9 -1.259 -0.633 -0.296 0.000 0.000 0.000 -11.8 18.5 -21.5 0.0
C10 -2.245 -0.290 -1.133 0.000 0.000 0.000 7.4 33.9 -16.5 0.0
F11 -3.431 -0.215 -0.517 0.000 0.000 0.000 17.6 15.0 -15.7 0.0
F12 -1.998 1.138 -1.822 0.041 0.238 -0.115 -17.5 -95.8 46.9 14.5
F13 -2.322 -1.202 -2.082 0.000 0.000 0.000 3.0 26.0 3.9 0.0
H14 1.505 -2.503 -1.564 0.000 0.000 0.000 0.1 0.2 0.1 0.0
H15 1.161 0.796 -2.133 0.000 0.000 0.000 -1.0 0.9 -0.3 0.0
H16 2.355 0.108 0.857 0.000 0.000 0.000 -0.4 -0.2 0.0 0.0
H17 1.267 2.181 0.667 0.000 0.000 0.000 -0.1 0.1 -0.1 0.0
H18 0.388 -1.069 1.685 0.000 0.000 0.000 0.1 -0.4 0.2 0.0
H19 1.133 0.560 3.039 0.000 0.000 0.000 0.7 -0.4 0.4 0.0
H20 -1.174 1.273 0.526 0.000 0.000 0.000 -0.4 -0.7 -1.6 0.0
H21 -1.832 0.004 1.591 0.000 0.000 0.000 -0.1 -0.5 -0.7 0.0

Sum of the work: 14.5 kcal/mol. Energy above the relaxed shape: 18.9 kcal/mol

CC(=O)N/C=C/Cc1ccccc1:

atom x y z dx dy dz Fx Fy Fz work
C1 1.797 1.931 4.285 0.011 -0.023 0.006 5.0 18.1 -4.2 0.2
C2 1.299 2.212 2.875 0.029 -0.003 -0.013 -8.0 -23.6 -0.5 0.1
O3 0.735 3.231 2.561 0.004 -0.029 -0.016 0.8 11.7 0.4 0.2
N4 1.435 1.153 1.987 0.003 -0.029 -0.015 -12.7 50.5 13.3 0.9
C5 0.967 1.211 0.699 0.001 -0.032 0.011 -16.1 41.2 -20.3 0.8
C6 1.094 0.260 -0.206 0.011 0.012 -0.014 -6.3 -9.9 -6.4 0.0
C7 0.525 0.296 -1.579 -0.023 -0.035 0.010 27.9 44.6 -16.8 1.2
C8 -0.534 -0.695 -1.819 0.007 -0.010 0.033 25.4 -27.1 -41.7 0.5
C9 -1.637 -0.718 -1.042 0.055 -0.020 0.021 -59.4 1.5 26.6 1.4
C10 -2.676 -1.618 -1.302 0.026 0.004 -0.005 -20.3 -20.2 12.4 0.3
C11 -2.563 -2.589 -2.318 0.010 -0.035 0.004 -32.5 31.6 31.5 0.7
C12 -1.472 -2.523 -3.111 -0.043 0.030 -0.001 46.4 -35.4 -42.5 1.5
C13 -0.427 -1.653 -2.865 -0.007 -0.032 0.009 20.4 26.8 1.1 0.5
H14 2.526 1.122 4.318 0.048 0.007 -0.010 -1.9 0.1 1.5 0.1
H15 0.945 1.708 4.936 0.007 -0.039 0.007 4.7 0.2 -5.0 0.0
H16 2.266 2.867 4.637 -0.008 0.013 -0.006 -5.1 -13.0 -1.1 0.1
H17 1.865 0.358 2.320 -0.013 0.018 0.001 22.1 -42.8 13.0 0.5
H18 0.503 2.185 0.423 0.005 -0.002 -0.027 7.9 -19.6 11.2 0.1
H19 1.547 -0.656 0.076 -0.005 0.030 -0.027 10.7 -19.6 5.8 0.4
H20 0.182 1.345 -1.790 0.023 0.008 -0.030 -1.1 -19.7 5.3 0.2
H21 1.336 0.159 -2.318 -0.018 -0.016 -0.008 -5.2 -3.3 6.2 0.0
H22 -1.801 0.013 -0.241 -0.012 -0.007 0.017 7.6 -6.6 -7.4 0.1
H23 -3.594 -1.629 -0.664 -0.005 -0.012 0.013 22.3 3.6 -13.4 0.2
H24 -3.371 -3.270 -2.521 -0.013 0.005 -0.018 -1.3 -3.4 1.6 0.0
H25 -1.314 -3.264 -3.921 0.005 0.011 -0.013 -7.5 13.2 12.1 0.0
H26 0.485 -1.663 -3.521 0.016 -0.039 -0.028 -23.9 1.1 17.7 0.5

Sum of the work: 10.2 kcal/mol. Energy above the relaxed shape: 10.1 kcal/mol